## Geometry and vibrations of O=CCCCCCO, C6H12O2 (computed, isolated molecules, Å, at the energy minimum)

Frequencies (harmonic, cm-1): 76, 117, 142, 163, 175, 254, 285, 318, 415, 498, 560, 663, 683, 801, 821, 848, 900, 947, 996, 1033, 1059, 1102, 1138, 1142, 1185, 1211, 1266, 1303, 1317, 1373, 1386, 1396, 1403, 1409, 1427, 1447, 1457, 1490, 1492, 1504, 1522, 1776, 2937, 3000, 3012, 3016, 3034, 3042, 3056, 3061, 3066, 3082, 3121, 3758
Zero-point energy: 111.1 kcal/mol
Entropy at 298.15 K (vibrations below 60 cm^-1 counted as 60): 386.8 J/(mol K)
Rotational constants (GHz): 2.613, 1.605, 1.216

20
O=CCCCCCO C6H12O2
C 2.1874 0.2132 0.3256
H -2.3152 0.2059 0.5324
H -2.7295 -0.7878 -0.8262
C -0.8390 0.2559 -1.0753
H 2.7821 -0.0776 1.1984
H 0.5738 1.8664 -1.0480
H 1.1347 1.6686 1.4415
O 2.0374 -0.8783 -0.5610
C 0.8760 0.8235 0.7983
H -1.3657 0.7544 -1.8901
O -0.3366 -2.2019 0.4497
H -2.2198 -2.1788 1.1152
H 1.3682 -1.4682 -0.1965
H 0.3490 0.1105 1.4366
H -0.7424 2.0421 0.0909
C -0.0346 1.3188 -0.3242
C -1.8778 -0.4614 -0.2190
H 2.7575 0.9652 -0.2219
C -1.4357 -1.6988 0.5034
H -0.1700 -0.4717 -1.5299